Bonds broken and formed, calculated (isolated molecules, 298.15 K, bond dissociation enthalpies in kcal/mol, ±0.5 kcal/mol)

CC(=O)N=C[N+](=O)[O-] + methane, C -> acetone, CC(C)=O + N=C[N+](=O)[O-]
Broken: C-N in CC(=O)N=C[N+](=O)[O-] 81.4, C-H in methane, C 104.7
Formed: C-C in acetone, CC(C)=O 84.2, N-H in N=C[N+](=O)[O-] 100.2
ΔH = 186.1 - 184.4 = 1.7 kcal/mol